Proton affinities (calculated, isolated molecules, 298.15 K, from a machine-learned potential, ±0.5 kcal/mol)

COC(=O)CS(=O)(=O)NCC#N:

| ion formed | atom | proton affinity (kcal/mol) |
| --- | --- | --- |
| COC(=[OH+])CS(=O)(=O)NCC#N | O | 197.7 |
| COC(=O)CS(=O)(=O)NCC#[NH+] | N | 188.7 |
| COC(=O)CS(=O)(=[OH+])NCC#N | O | 188.6 |
| C[OH+]C(=O)CS(=O)(=O)NCC#N | O | 181.5 |

C=CC1CCC1COC:

| ion formed | atom | proton affinity (kcal/mol) |
| --- | --- | --- |
| C=CC1CCC1C[OH+]C | O | 202.6 |

CC=NCCC:

| ion formed | atom | proton affinity (kcal/mol) |
| --- | --- | --- |
| CC=[NH+]CCC | N | 226.1 |

CC(C)(C)C(CO)NC(=O)c1ccccc1:

| ion formed | atom | proton affinity (kcal/mol) |
| --- | --- | --- |
| CC(C)(C)C(CO)NC(=[OH+])c1ccccc1 | O | 228.3 |

O=[N+]([O-])c1cccnc1CO:

| ion formed | atom | proton affinity (kcal/mol) |
| --- | --- | --- |
| O=[N+]([O-])c1ccc[nH+]c1CO | N | 217.2 |

O=C(O)c1ccnc(-c2ccccc2)c1:

| ion formed | atom | proton affinity (kcal/mol) |
| --- | --- | --- |
| O=C(O)c1cc[nH+]c(-c2ccccc2)c1 | N | 224.6 |
| OC(=[OH+])c1ccnc(-c2ccccc2)c1 | O | 191.1 |

CCC(=O)C=CCF:

| ion formed | atom | proton affinity (kcal/mol) |
| --- | --- | --- |
| CCC(=[OH+])C=CCF | O | 203.3 |

CC(C)(C)C1CCN(C(F)(F)F)C1:

| ion formed | atom | proton affinity (kcal/mol) |
| --- | --- | --- |
| CC(C)(C)C1CC[NH+](C(F)(F)F)C1 | N | 209.7 |

OOCC=CCCl:

| ion formed | atom | proton affinity (kcal/mol) |
| --- | --- | --- |
| [OH2+]OCC=CCCl | O | 184.3 |
| O[OH+]CC=CCCl | O | 180.1 |

C=CC1CC(C(=O)O)CO1:

| ion formed | atom | proton affinity (kcal/mol) |
| --- | --- | --- |
| C=CC1CC(C(=O)O)C[OH+]1 | O | 205.2 |
| C=CC1CC(C(O)=[OH+])CO1 | O | 203.5 |

CSCC=Cc1cccc(C(N)=O)c1:

| ion formed | atom | proton affinity (kcal/mol) |
| --- | --- | --- |
| CSCC=Cc1cccc(C(N)=[OH+])c1 | O | 220.0 |
| C[SH+]CC=Cc1cccc(C(N)=O)c1 | S | 205.0 |